A relaxed molecule: calculated positions (Å); atoms in the order of the SMILES, hydrogens last

CC(=O)NC[C@H](N)c1ccc(F)cc1

Positions:
C1 -0.655 -1.239 -3.425
C2 -0.790 0.037 -2.633
O3 -1.763 0.765 -2.740
N4 0.249 0.338 -1.811
C5 0.209 1.504 -0.960
C6 -0.609 1.281 0.315
N7 -0.631 2.550 1.041
C8 0.008 0.202 1.167
C9 -0.520 -1.087 1.163
C10 0.067 -2.109 1.903
C11 1.192 -1.813 2.649
F12 1.767 -2.790 3.372
C13 1.746 -0.545 2.682
C14 1.146 0.460 1.935
H15 -1.546 -1.841 -3.269
H16 0.227 -1.818 -3.158
H17 -0.607 -0.984 -4.482
H18 0.962 -0.350 -1.662
H19 -0.240 2.316 -1.532
H20 1.225 1.786 -0.690
H21 -1.603 0.944 0.003
H22 -1.117 3.249 0.492
H23 -1.144 2.446 1.906
H24 -1.409 -1.295 0.580
H25 -0.337 -3.110 1.914
H26 2.622 -0.360 3.284
H27 1.551 1.463 1.951